## Bond dissociation enthalpy by substituent (computed, gas phase, 298.15 K, from a machine-learned potential, ±0.02 eV)

substituent	molecule	product	bond dissociation enthalpy (eV)
dimethylphosphino	CP(C)COC(=O)OCc1ccco1	CP(C)C[O] + O=[C]OCc1ccco1	4.095
bromo	O=C(OCBr)OCc1ccco1	O=[C]OCc1ccco1 + [O]CBr	4.264
methylthio	CSCOC(=O)OCc1ccco1	CSC[O] + O=[C]OCc1ccco1	4.274
hydroxymethyl	O=C(OCCO)OCc1ccco1	O=[C]OCc1ccco1 + [O]CCO	4.408
H	COC(=O)OCc1ccco1	C[O] + O=[C]OCc1ccco1	4.431
4-fluorophenyl	O=C(OCc1ccc(F)cc1)OCc1ccco1	O=[C]OCc1ccco1 + [O]Cc1ccc(F)cc1	4.439

substituent	molecule	product	bond dissociation enthalpy (eV)
formyl	C[Si](C)(C)C1C=C1C=O	C[Si](C)(C)[C]1C=C1C=O + [H]	3.446
vinyl	C=CC1=CC1[Si](C)(C)C	C=CC1=C[C]1[Si](C)(C)C + [H]	3.671
phenoxy	C[Si](C)(C)C1C=C1Oc1ccccc1	C[Si](C)(C)[C]1C=C1Oc1ccccc1 + [H]	3.722
carbamoyl	C[Si](C)(C)C1C=C1C(N)=O	C[Si](C)(C)[C]1C=C1C(N)=O + [H]	3.748
ethyl	CCC1=CC1[Si](C)(C)C	CCC1=C[C]1[Si](C)(C)C + [H]	3.918
H	C[Si](C)(C)C1C=C1	C[Si](C)(C)[C]1C=C1 + [H]	3.959
difluoromethyl	C[Si](C)(C)C1C=C1C(F)F	C[Si](C)(C)[C]1C=C1C(F)F + [H]	4.005

substituent	molecule	product	bond dissociation enthalpy (eV)
4-methoxyphenyl	COc1ccc(C(N)CCCl)cc1	COc1ccc([CH]CCCl)cc1 + [NH2]	3.258
dimethylamino	CN(C)C(N)CCCl	CN(C)[CH]CCCl + [NH2]	3.514
tert-butyl	CC(C)(C)C(N)CCCl	CC(C)(C)[CH]CCCl + [NH2]	3.714
H	NCCCCl	[NH2] + [CH2]CCCl	3.746
benzyl	NC(CCCl)Cc1ccccc1	[NH2] + ClCC[CH]Cc1ccccc1	3.801
methoxymethyl	COCC(N)CCCl	COC[CH]CCCl + [NH2]	3.811